Conformers (computed, gas phase, atoms numbered as in the SMILES, hydrogens last, ±0.4 kJ/mol)

CP(C)/C=C\C=C\O:

conformer: shape | relative energy (kJ/mol)
1: C1-P2-C4-C5 131°; C4-C5-C6-C7 180°; C6-C7-O8-H19 0° | 0.00
2: C1-P2-C4-C5 130°; C4-C5-C6-C7 180°; C6-C7-O8-H19 -180° | 6.35
3: C1-P2-C4-C5 151°; C4-C5-C6-C7 36°; C6-C7-O8-H19 5° | 17.93
4: C1-P2-C4-C5 62°; C4-C5-C6-C7 28°; C6-C7-O8-H19 0° | 19.87

CP(C)/C=C/C=C/S:

1: C1-P2-C4-C5 -131°; C4-C5-C6-C7 -180°; C6-C7-S8-H19 0° | 0.00
2: C1-P2-C4-C5 -131°; C4-C5-C6-C7 180°; C6-C7-S8-H19 165° | 1.22
3: C1-P2-C4-C5 -49°; C4-C5-C6-C7 180°; C6-C7-S8-H19 0° | 12.10
4: C1-P2-C4-C5 135°; C4-C5-C6-C7 -28°; C6-C7-S8-H19 -4° | 12.64
5: C1-P2-C4-C5 51°; C4-C5-C6-C7 180°; C6-C7-S8-H19 180° | 13.51

CP(C)/C=C/C=C\S:

1: C1-P2-C4-C5 -130°; C4-C5-C6-C7 179°; C6-C7-S8-H19 174° | 0.00
2: C1-P2-C4-C5 -130°; C4-C5-C6-C7 -179°; C6-C7-S8-H19 0° | 1.47
3: C1-P2-C4-C5 120°; C4-C5-C6-C7 176°; C6-C7-S8-H19 -6° | 2.50
4: C1-P2-C4-C5 -133°; C4-C5-C6-C7 17°; C6-C7-S8-H19 172° | 8.85
5: C1-P2-C4-C5 51°; C4-C5-C6-C7 -180°; C6-C7-S8-H19 -178° | 11.02

CP(C)/C=C\C=C/S:

1: C1-P2-C4-C5 -133°; C4-C5-C6-C7 -178°; C6-C7-S8-H19 -176° | 0.00
2: C1-P2-C4-C5 -90°; C4-C5-C6-C7 169°; C6-C7-S8-H19 -10° | 4.26
3: C1-P2-C4-C5 -176°; C4-C5-C6-C7 -169°; C6-C7-S8-H19 8° | 4.42
4: C1-P2-C4-C5 180°; C4-C5-C6-C7 -167°; C6-C7-S8-H19 9° | 4.50

CP(C)/C=C\C=C\S:

1: C1-P2-C4-C5 129°; C4-C5-C6-C7 180°; C6-C7-S8-H19 0° | 0.00
2: C1-P2-C4-C5 128°; C4-C5-C6-C7 180°; C6-C7-S8-H19 -163° | 2.15
3: C1-P2-C4-C5 107°; C4-C5-C6-C7 -32°; C6-C7-S8-H19 -4° | 17.31
4: C1-P2-C4-C5 154°; C4-C5-C6-C7 32°; C6-C7-S8-H19 -155° | 17.46
5: C1-P2-C4-C5 -52°; C4-C5-C6-C7 180°; C6-C7-S8-H19 -178° | 21.15

CP(C)/C=C/C=C/[S@@](C)=O:

1: C1-P2-C4-C5 131°; C4-C5-C6-C7 -180°; C6-C7-S8-C9 -119° | 0.00
2: C1-P2-C4-C5 -20°; C4-C5-C6-C7 -178°; C6-C7-S8-C9 -118° | 0.26
3: C1-P2-C4-C5 123°; C4-C5-C6-C7 179°; C6-C7-S8-C9 122° | 6.29
4: C1-P2-C4-C5 -127°; C4-C5-C6-C7 180°; C6-C7-S8-C9 122° | 7.02